## Calculated conformers (isolated molecules, atoms numbered as in the SMILES, hydrogens last, ±0.4 kJ/mol)

### CC(C)c1cccc(/C=C\Cc2ccccc2)c1

conformer: shape | energy above the lowest (kJ/mol)
1: C1-C2-C4-C5 120°; C7-C8-C9-C10 -144°; C9-C10-C11-C12 -101°; C10-C11-C12-C13 11° | 0.00
2: C1-C2-C4-C5 -115°; C7-C8-C9-C10 -148°; C9-C10-C11-C12 -100°; C10-C11-C12-C13 17° | 0.20
3: C1-C2-C4-C5 66°; C7-C8-C9-C10 -143°; C9-C10-C11-C12 -98°; C10-C11-C12-C13 -7° | 4.64
4: C1-C2-C4-C5 119°; C7-C8-C9-C10 -39°; C9-C10-C11-C12 -136°; C10-C11-C12-C13 -103° | 6.89

### C/C=C/c1cccc(-c2ccccc2)c1

1: C2-C3-C4-C5 -13°; C7-C8-C9-C10 -40° | 0.00
2: C2-C3-C4-C5 162°; C7-C8-C9-C10 -142° | 0.05

### C/C=C\c1cccc(C#N)c1

1: C2-C3-C4-C5 -142° | 0.00
2: C2-C3-C4-C5 -41° | 0.55

### C/C=C/c1cccc(C2CC2)c1

1: C2-C3-C4-C5 10°; C7-C8-C9-C10 146° | 0.00
2: C2-C3-C4-C5 14°; C7-C8-C9-C10 35° | 0.16
3: C2-C3-C4-C5 -174°; C7-C8-C9-C10 134° | 3.81
4: C2-C3-C4-C5 11°; C7-C8-C9-C10 130° | 4.02
5: C2-C3-C4-C5 10°; C7-C8-C9-C10 -53° | 4.04

### C/C=C\c1cccc(C2CC2)c1

1: C2-C3-C4-C5 41°; C7-C8-C9-C10 -36° | 0.00
2: C2-C3-C4-C5 40°; C7-C8-C9-C10 146° | 0.01
3: C2-C3-C4-C5 -142°; C7-C8-C9-C10 63° | 3.41
4: C2-C3-C4-C5 -142°; C7-C8-C9-C10 -125° | 3.74
5: C2-C3-C4-C5 -38°; C7-C8-C9-C10 -130° | 3.95

### C/C=C/c1cccc(CN)c1

1: C2-C3-C4-C5 -11°; C7-C8-C9-N10 87°; C8-C9-N10-H22 57° | 0.00
2: C2-C3-C4-C5 168°; C7-C8-C9-N10 -89°; C8-C9-N10-H22 57° | 0.04
3: C2-C3-C4-C5 -10°; C7-C8-C9-N10 -92°; C8-C9-N10-H22 57° | 0.05
4: C2-C3-C4-C5 0°; C7-C8-C9-N10 -141°; C8-C9-N10-H22 -177° | 0.13
5: C2-C3-C4-C5 -5°; C7-C8-C9-N10 42°; C8-C9-N10-H22 -178° | 0.49